# Conformers, calculated (gas phase, atoms numbered as in the SMILES, hydrogens last, ±0.004 eV)

## O=S(=O)(N/C=N/O)c1ccccc1

conformer: shape, relative energy (eV)
1: O1-S2-N4-C5 43°; S2-N4-C5-N6 146°; C5-N6-O7-H16 -179°; O1-S2-C8-C9 -26°, 0.000
2: O1-S2-N4-C5 52°; S2-N4-C5-N6 -1°; C5-N6-O7-H16 178°; O1-S2-C8-C9 -20°, 0.137

## O=S(=O)(N/C=N\O)c1ccccc1

1: O1-S2-N4-C5 -167°; S2-N4-C5-N6 -161°; C5-N6-O7-H16 -179°; O1-S2-C8-C9 160°, 0.000
2: O1-S2-N4-C5 -166°; S2-N4-C5-N6 -161°; C5-N6-O7-H16 -180°; O1-S2-C8-C9 -17°, 0.001

## O=S(=O)(N/C=N/O)c1nn[nH]n1

1: O1-S2-N4-C5 -174°; S2-N4-C5-N6 -149°; C5-N6-O7-H15 180°; O1-S2-C8-N9 -66°, 0.000
2: O1-S2-N4-C5 34°; S2-N4-C5-N6 162°; C5-N6-O7-H15 -179°; O1-S2-C8-N9 88°, 0.050